**Calculated electron affinities of radicals (gas phase, 298.15 K, ±2 kJ/mol)**

radical	anion	electron affinity (kJ/mol)
CN(C)c1cccc(C=C[NH])c1	CN(C)c1cccc(C=C[NH-])c1	152
COC(CCC[O])OC	COC(CCC[O-])OC	197